## Bonds broken and formed, calculated (gas phase, 298.15 K, bond dissociation enthalpies in kcal/mol, ±0.5 kcal/mol)

C=CC=[N+](C)[O-] + CCl (chloromethane) -> C=C(C)C=[N+](C)[O-] + Cl (hydrogen chloride): ΔH -9.0 kcal/mol
  broken: C-H in C=CC=[N+](C)[O-] 92.9, C-Cl in CCl (chloromethane) 83.6
  formed: C-C in C=C(C)C=[N+](C)[O-] 82.5, H-Cl in Cl (hydrogen chloride) 103.0